Computed positions (Å), a relaxed molecule. Atoms in no particular order

atom x y z
C1 -1.100 -1.369 0.728
O2 0.411 2.314 -1.281
C3 -0.326 -0.242 0.473
C4 0.837 -2.788 0.465
C5 -0.935 1.135 0.448
H6 3.344 -1.005 -0.226
H7 -1.055 3.682 -1.991
H8 1.643 0.478 0.003
H9 -1.981 1.080 0.755
C10 1.610 -1.660 0.208
H11 -1.122 -3.506 0.927
H12 -1.329 1.201 -1.720
C13 -0.696 3.203 -1.090
H14 1.305 -3.761 0.458
O15 2.936 -1.855 -0.044
H16 -2.157 -1.260 0.931
C17 -0.859 1.761 -0.918
C18 -0.517 -2.634 0.725
H19 -0.417 1.792 1.149
H20 -0.627 3.830 -0.210
C21 1.037 -0.395 0.212

Bonds of each atom but hydrogen, with their lengths:
C1: C3 1.391, H16 1.082, C18 1.393
O2: C13 1.433, C17 1.432
C3: C1 1.391, C5 1.506, C21 1.396
C4: C10 1.391, H14 1.080, C18 1.387
C5: C3 1.506, H9 1.092, C17 1.505, H19 1.092
C10: C4 1.391, O15 1.364, C21 1.389
C13: O2 1.433, H7 1.082, C17 1.461, H20 1.083
O15: H6 0.960, C10 1.364
C17: O2 1.432, C5 1.505, H12 1.085, C13 1.461
C18: C1 1.393, C4 1.387, H11 1.080
C21: C3 1.396, H8 1.083, C10 1.389

Aromatic bonds: C1:C3, C1:C18, C3:C21, C4:C10, C4:C18, C10:C21

SMILES: Oc1cccc(C[C@H]2CO2)c1

Atoms in the order of the SMILES: O15, C10, C4, C18, C1, C3, C5, C17, C13, O2, C21